Bond strengths of COC(=O)c1oc([N+](=O)[O-])cc1C(C)(C)C, calculated (isolated molecules, 298.15 K, machine-learned potential, ±0.6 kcal/mol)

bond	radicals formed	bond dissociation enthalpy (kcal/mol)
C-O	methyl radical, [CH3] + CC(C)(C)c1cc([N+](=O)[O-])oc1C([O])=O	89.6
C-O	methoxy radical, C[O] + CC(C)(C)c1cc([N+](=O)[O-])oc1[C]=O	99.9
C-C	CO[C]=O + CC(C)(C)c1[c]oc([N+](=O)[O-])c1	111.6
C-C	COC(=O)c1[c]cc([N+](=O)[O-])o1 + tert-butyl radical, C[C](C)C	108.5
C-C	COC(=O)c1oc([N+](=O)[O-])cc1[C](C)C + methyl radical, [CH3]	79.5
C-H	[CH2]OC(=O)c1oc([N+](=O)[O-])cc1C(C)(C)C + hydrogen atom, [H]	99.6
C-H	COC(=O)c1oc([N+](=O)[O-])[c]c1C(C)(C)C + hydrogen atom, [H]	121.4
C-H	[CH2]C(C)(C)c1cc([N+](=O)[O-])oc1C(=O)OC + hydrogen atom, [H]	102.5
C-N	COC(=O)c1o[c]cc1C(C)(C)C + O=[N+][O-]	74.1